## Effects of one substituent (computed, gas phase, 298.15 K, from a machine-learned potential, ±2 kJ/mol)

### Bond dissociation enthalpy

| substituent | molecule | product | bond dissociation enthalpy (kJ/mol) |
| --- | --- | --- | --- |
| formyl | N#CCNCC=O | N#CC[N]CC=O + [H] | 410 |
| aminomethyl | N#CCNCCN | N#CC[N]CCN + [H] | 403 |
| methyl | CCNCC#N | CC[N]CC#N + [H] | 406 |
| methylthio | CSCNCC#N | CSC[N]CC#N + [H] | 407 |
| tert-butyl | CC(C)(C)CNCC#N | CC(C)(C)C[N]CC#N + [H] | 402 |

| substituent | molecule | product | bond dissociation enthalpy (kJ/mol) |
| --- | --- | --- | --- |
| acetamido | CC(=O)Nc1nccc(C=O)n1 | CC(=O)Nc1n[c]cc(C=O)n1 + [H] | 450 |
| cyclopropyl | O=Cc1ccnc(C2CC2)n1 | O=Cc1c[c]nc(C2CC2)n1 + [H] | 446 |
| aminomethyl | NCc1nccc(C=O)n1 | NCc1n[c]cc(C=O)n1 + [H] | 447 |
| H | O=Cc1ccncn1 | O=Cc1c[c]ncn1 + [H] | 449 |
| 4-methoxyphenyl | COc1ccc(-c2nccc(C=O)n2)cc1 | COc1ccc(-c2n[c]cc(C=O)n2)cc1 + [H] | 446 |

### Proton affinity

| substituent | molecule | product | proton affinity (kJ/mol) |
| --- | --- | --- | --- |
| hydroxy | NC(=O)c1nccc(O)n1 | NC(=O)c1nccc(O)[nH+]1 | 901 |
| tert-butyl | CC(C)(C)c1ccnc(C(N)=O)n1 | CC(C)(C)c1ccnc(C(N)=O)[nH+]1 | 952 |
| chloro | NC(=O)c1nccc(Cl)n1 | NC(=O)c1nccc(Cl)[nH+]1 | 897 |
| isopropyl | CC(C)c1ccnc(C(N)=O)n1 | CC(C)c1ccnc(C(N)=O)[nH+]1 | 946 |
| methoxy | COc1ccnc(C(N)=O)n1 | COc1ccnc(C(N)=O)[nH+]1 | 922 |